Bond strengths (computed, gas phase, 298.15 K, machine-learned potential, ±0.03 eV)

C#Cc1cc2cccc(C(C)(C)C)c2[nH]1:

bond: radicals formed; bond dissociation enthalpy (eV)
C-C: C#Cc1cc2cccc([C](C)C)c2[nH]1 + [CH3] (methyl radical); 3.267
N-H: C#CC1=Cc2cccc(C(C)(C)C)c2[N]1 + [H] (hydrogen atom); 3.965
C-C: C#Cc1cc2ccc[c]c2[nH]1 + C[C](C)C (tert-butyl radical); 4.281
C-H: C#Cc1cc2cccc(C([CH2])(C)C)c2[nH]1 + [H] (hydrogen atom); 4.343
C-H: C#Cc1cc2cc[c]c(C(C)(C)C)c2[nH]1 + [H] (hydrogen atom); 4.824
C-H: C#Cc1cc2c[c]cc(C(C)(C)C)c2[nH]1 + [H] (hydrogen atom); 4.897
C-H: C#Cc1cc2[c]ccc(C(C)(C)C)c2[nH]1 + [H] (hydrogen atom); 4.923
C-H: C#Cc1[c]c2cccc(C(C)(C)C)c2[nH]1 + [H] (hydrogen atom); 5.227
C-H: [C]#Cc1cc2cccc(C(C)(C)C)c2[nH]1 + [H] (hydrogen atom); 5.308
C-C: [C]#C + CC(C)(C)c1cccc2c[c][nH]c12; 6.378

C#Cc1cc2cccc(C(F)(F)F)c2[nH]1:

N-H: C#CC1=Cc2cccc(C(F)(F)F)c2[N]1 + [H] (hydrogen atom); 4.238
C-C: C#Cc1cc2ccc[c]c2[nH]1 + F[C](F)F; 4.847
C-H: C#Cc1cc2[c]ccc(C(F)(F)F)c2[nH]1 + [H] (hydrogen atom); 4.925
C-H: C#Cc1cc2c[c]cc(C(F)(F)F)c2[nH]1 + [H] (hydrogen atom); 4.935
C-H: C#Cc1cc2cc[c]c(C(F)(F)F)c2[nH]1 + [H] (hydrogen atom); 4.951
C-F: C#Cc1cc2cccc([C](F)F)c2[nH]1 + [F] (fluorine atom); 5.128
C-H: C#Cc1[c]c2cccc(C(F)(F)F)c2[nH]1 + [H] (hydrogen atom); 5.247
C-H: [C]#Cc1cc2cccc(C(F)(F)F)c2[nH]1 + [H] (hydrogen atom); 5.436
C-C: [C]#C + FC(F)(F)c1cccc2c[c][nH]c12; 6.344